# Conformers (computed, isolated molecules, atoms numbered as in the SMILES, hydrogens last, from a machine-learned potential, ±0.004 eV)

## CN(C)C(=O)/C=C\[C@@H](O)[Si](C)(C)C

{"conformer": "1", "shape": "C1-N2-C4-O5 170°; N2-C4-C6-C7 156°; C6-C7-C8-O9 -23°; C7-C8-O9-H23 51°; C7-C8-Si10-C11 171°; hydrogen bond O9-H···O5 1.75 Å", "delta_e_ev": 0.000}
{"conformer": "2", "shape": "C1-N2-C4-O5 1°; N2-C4-C6-C7 -142°; C6-C7-C8-O9 -3°; C7-C8-O9-H23 -38°; C7-C8-Si10-C11 177°; hydrogen bond O9-H···O5 1.77 Å", "delta_e_ev": 0.029}
{"conformer": "3", "shape": "C1-N2-C4-O5 171°; N2-C4-C6-C7 146°; C6-C7-C8-O9 80°; C7-C8-O9-H23 -66°; C7-C8-Si10-C11 -61°; hydrogen bond O9-H···O5 1.95 Å", "delta_e_ev": 0.101}

## N#Cc1ccc(S)s1

{"conformer": "1", "shape": "C5-C6-S7-H11 110°", "delta_e_ev": 0.000}
{"conformer": "2", "shape": "C5-C6-S7-H11 5°", "delta_e_ev": 0.060}

## O=C(N[C@@H]1CCCc2cscc2C1)[C@H]1CCCNCC1

{"conformer": "1", "shape": "O1-C2-N3-C4 2°; C2-N3-C4-C5 -162°; O1-C2-C14-C15 -67°", "delta_e_ev": 0.000}
{"conformer": "2", "shape": "O1-C2-N3-C4 2°; C2-N3-C4-C5 -111°; O1-C2-C14-C15 -73°", "delta_e_ev": 0.048}
{"conformer": "3", "shape": "O1-C2-N3-C4 2°; C2-N3-C4-C5 -163°; O1-C2-C14-C15 158°", "delta_e_ev": 0.050}
{"conformer": "4", "shape": "O1-C2-N3-C4 1°; C2-N3-C4-C5 -162°; O1-C2-C14-C15 -49°", "delta_e_ev": 0.081}